Tautomers, calculated (gas phase, 298.15 K, from a machine-learned potential, ±0.5 kcal/mol)

| tautomer A | tautomer B | ΔH (A to B) (kcal/mol) | ΔG (A to B) (kcal/mol) |
| --- | --- | --- | --- |
| CC(=O)OCC(C)C(=O)O | CC(=O)OCC(C)=C(O)O | 17.2 | 18.1 |
| CC(=O)OCC(C)C(=O)O | C=C(O)OCC(C)=C(O)O | 49.3 | 50.2 |
| CC(=O)OCC(C)C(=O)O | C=C(O)OCC(C)C(=O)O | 25.9 | 26.4 |
| CC(=O)OCC(C)C(=O)OO | CC(=O)OCC(C)=C(O)OO | 19.9 | 20.4 |
| CC(=O)OCC(C)C(=O)OO | C=C(O)OCC(C)=C(O)OO | 51.4 | 50.9 |
| CC(=O)OCC(C)C(=O)OO | C=C(O)OCC(C)C(=O)OO | 26.7 | 27.3 |
| CC(=O)OCC(C)C(C)(C)C | C=C(O)OCC(C)C(C)(C)C | 25.7 | 26.2 |
| CC(=O)OCC(C)C(N)=O | C=C(O)OCC(C)C(N)=O | 26.2 | 27.3 |
| CC(=O)OCC(C)C(N)=O | CC(=O)OCC(C)=C(N)O | 17.3 | 17.5 |
| CC(=O)OCC(C)C(N)=O | C=C(O)OCC(C)=C(N)O | 49.3 | 48.8 |
| CC(=O)OCC(C)C(N)=O | C=C(O)OCC(C)C(=N)O | 38.6 | 39.0 |
| CC(=O)OCC(C)Cc1ccccc1 | C=C(O)OCC(C)Cc1ccccc1 | 25.2 | 26.0 |
| CC(=O)OCC(C)F | C=C(O)OCC(C)F | 26.5 | 26.8 |